A distorted molecule: computed positions (Å), displacements from the relaxed shape (Å), forces (meV/Å, ±9) and work on the way back, half of force times distance (meV); atoms in the order of the SMILES, hydrogens last

**FC(F)(F)CSSC[SiH3]**

atom,x (Å),y (Å),z (Å),dx (Å),dy (Å),dz (Å),Fx (meV/Å),Fy (meV/Å),Fz (meV/Å),work (meV)
F1,1.075,3.191,0.479,-0.023,0.013,0.020,104,-257,1,3
C2,0.442,2.072,0.081,-0.008,0.004,-0.001,637,-270,201,3
F3,-0.807,2.403,-0.134,0.013,-0.001,0.013,-842,146,-319,8
F4,0.449,1.208,1.113,-0.013,-0.023,-0.013,146,203,-24,3
C5,1.134,1.477,-1.130,0.025,0.003,0.007,-1660,753,-694,22
S6,0.293,0.003,-1.811,-0.018,0.022,-0.035,455,-96,570,15
S7,1.179,-1.532,-0.781,-0.024,0.001,-0.021,-132,-50,-105,-3
C8,0.165,-1.861,0.703,-0.021,-0.038,-0.011,-272,3289,-238,58
Si9,-1.684,-1.598,0.462,-0.015,0.020,-0.013,-53,-826,108,9
H10,1.054,2.224,-1.949,-0.009,0.005,-0.019,304,-363,582,8
H11,2.138,1.282,-0.856,-0.011,0.023,0.051,965,-306,-31,10
H12,0.514,-1.188,1.513,-0.030,0.023,-0.027,-144,-491,-392,-2
H13,0.368,-2.835,0.965,-0.012,0.034,0.005,446,-2314,513,41
H14,-2.353,-2.285,1.605,-0.029,0.009,-0.008,95,91,-187,0
H15,-2.091,-0.199,0.508,-0.023,0.003,0.037,19,243,-135,2
H16,-2.060,-2.288,-0.800,0.016,-0.023,-0.015,-68,248,149,5

Sum of the work: 182 meV. Energy above the relaxed shape: 178 meV